# Geometry, computed (gas phase, Å, at the energy minimum)

## C[C@H](C#N)C=O, C4H5NO

Rotational constants (GHz): 6.630, 2.574, 2.007

11
C[C@H](C#N)C=O C4H5NO
O -1.29 -1.10 1.38
N 1.72 -0.94 -1.90
C 1.15 -0.49 -1.00
H 0.52 -1.94 1.12
C 0.40 0.06 0.13
H 1.14 0.54 0.79
H -0.21 1.88 -0.84
C -0.67 1.06 -0.29
C -0.17 -1.10 0.95
H -1.40 0.58 -0.93
H -1.17 1.44 0.59

## N#CC[C@H](NC=O)C(=O)O, C5H6N2O3

Rotational constants (GHz): 1.656, 1.098, 0.847

16
N#CC[C@H](NC=O)C(=O)O C5H6N2O3
H -1.06 -0.38 -1.10
H -0.20 1.89 -1.04
H 0.34 -1.55 1.09
O 1.30 0.10 -2.16
C -0.24 -0.18 -0.40
N -0.42 -0.97 0.78
C -0.25 1.33 -0.11
H -1.65 -1.71 2.25
H -1.19 1.56 0.39
C -1.63 -1.04 1.38
H 2.14 -0.21 -2.52
N 1.78 1.98 1.41
C 0.87 1.71 0.74
O -2.61 -0.42 1.00
C 1.05 -0.62 -1.06
O 1.77 -1.49 -0.65